## Tautomeric equilibria, calculated (gas phase, 298.15 K, ±0.7 kcal/mol)

tautomer A	tautomer B	ΔH (A to B) (kcal/mol)	ΔG (A to B) (kcal/mol)
CC(C)(C)CC(=O)OCc1ccccc1	CC(C)(C)C=C(O)OCc1ccccc1	27.9	27.6